# Conformers (calculated, gas phase, atoms numbered as in the SMILES, hydrogens last, from a machine-learned potential, ±0.004 eV)

## C#CCC(=C)/C=C\OC

conformer: shape, ΔE (eV)
- 1: C2-C3-C4-C5 0°; C3-C4-C6-C7 2°; C6-C7-O8-C9 -172°, 0.000
- 2: C2-C3-C4-C5 -116°; C3-C4-C6-C7 11°; C6-C7-O8-C9 -148°, 0.019
- 3: C2-C3-C4-C5 -1°; C3-C4-C6-C7 -174°; C6-C7-O8-C9 172°, 0.050
- 4: C2-C3-C4-C5 -122°; C3-C4-C6-C7 175°; C6-C7-O8-C9 177°, 0.057

## C#CCC(=C)/C=C/SC

- 1: C2-C3-C4-C5 0°; C3-C4-C6-C7 0°; C6-C7-S8-C9 179°, 0.000
- 2: C2-C3-C4-C5 -113°; C3-C4-C6-C7 -2°; C6-C7-S8-C9 -170°, 0.012
- 3: C2-C3-C4-C5 0°; C3-C4-C6-C7 -146°; C6-C7-S8-C9 -149°, 0.088
- 4: C2-C3-C4-C5 -120°; C3-C4-C6-C7 146°; C6-C7-S8-C9 149°, 0.105
- 5: C2-C3-C4-C5 -123°; C3-C4-C6-C7 -147°; C6-C7-S8-C9 -148°, 0.112

## C#CCC(=C)/C=C\SC

- 1: C2-C3-C4-C5 0°; C3-C4-C6-C7 0°; C6-C7-S8-C9 -179°, 0.000
- 2: C2-C3-C4-C5 1°; C3-C4-C6-C7 -149°; C6-C7-S8-C9 164°, 0.015
- 3: C2-C3-C4-C5 123°; C3-C4-C6-C7 154°; C6-C7-S8-C9 -164°, 0.036
- 4: C2-C3-C4-C5 -112°; C3-C4-C6-C7 16°; C6-C7-S8-C9 -162°, 0.071